Calculated positions (Å), relaxed positions (Å), forces (eV/Å, ±0.009) and work on the way back, half of force times distance (eV), distorted molecules. Atoms in the order of the SMILES, hydrogens last

# COC(=O)CN(C)C(=O)CP(C)C

atom x y z x0 y0 z0 Fx Fy Fz work
C1 -1.469 1.037 -4.081 -1.457 0.967 -4.072 -2.054 -3.791 0.466 0.122
O2 -0.921 1.808 -3.059 -0.830 1.789 -3.079 0.455 0.775 -0.287 0.016
C3 -0.857 1.277 -1.879 -0.796 1.250 -1.856 0.011 -2.925 3.117 0.076
O4 -1.251 0.143 -1.534 -1.256 0.174 -1.576 0.544 2.548 -1.451 0.069
C5 -0.163 2.179 -0.838 -0.118 2.190 -0.878 2.225 0.930 -3.231 0.120
N6 0.071 1.554 0.369 0.081 1.571 0.405 -1.221 0.023 1.909 0.028
C7 -1.012 1.728 1.348 -1.036 1.631 1.329 -0.358 -5.819 -1.540 0.301
C8 1.012 0.618 0.453 1.083 0.640 0.455 4.041 -1.264 -2.323 0.127
O9 1.865 0.401 -0.501 1.833 0.483 -0.499 -2.995 0.959 2.394 0.090
C10 1.216 -0.179 1.715 1.244 -0.190 1.702 1.480 -0.411 -0.800 0.028
P11 0.044 -1.577 1.742 0.035 -1.606 1.753 -0.157 -1.120 -0.557 0.014
C12 0.895 -2.690 2.946 0.949 -2.658 2.949 6.958 11.180 -0.164 0.366
C13 0.570 -2.434 0.146 0.496 -2.441 0.189 -6.664 1.630 0.172 0.245
H14 -1.034 -0.024 -4.180 -0.940 0.015 -4.149 0.200 1.826 0.195 0.048
H15 -1.357 1.603 -4.971 -1.381 1.523 -4.999 -0.236 0.288 -0.705 0.001
H16 -2.548 0.700 -3.807 -2.498 0.791 -3.812 1.445 1.268 -0.678 0.096
H17 0.849 2.554 -1.277 0.836 2.488 -1.305 -1.716 -0.787 0.471 0.031
H18 -0.742 3.049 -0.677 -0.739 3.078 -0.762 -0.738 0.915 0.057 0.010
H19 -1.931 1.127 0.984 -1.899 1.091 0.936 1.184 1.205 0.307 -0.010
H20 -1.243 2.684 1.511 -1.306 2.674 1.494 -0.657 3.728 0.559 -0.003
H21 -0.759 1.186 2.238 -0.767 1.192 2.281 0.202 0.231 0.594 0.013
H22 2.283 -0.571 1.608 2.260 -0.582 1.673 -1.371 0.604 0.400 0.025
H23 1.095 0.437 2.587 1.117 0.399 2.609 0.092 0.163 0.535 0.004
H24 2.020 -2.794 2.679 1.987 -2.810 2.648 -1.711 0.092 0.116 0.026
H25 0.964 -2.183 3.957 0.927 -2.198 3.936 -0.466 -0.566 -1.001 0.023
H26 0.549 -3.515 3.021 0.457 -3.627 3.020 -4.717 -10.315 0.906 0.794
H27 1.539 -2.568 0.085 1.576 -2.551 0.088 4.834 -0.728 -0.439 0.083
H28 0.123 -1.841 -0.713 0.115 -1.862 -0.651 0.886 -0.543 0.984 0.033
H29 -0.030 -3.353 0.155 0.026 -3.424 0.172 0.504 -0.096 -0.009 0.017

Sum of the work: 2.792 eV. Energy above the relaxed shape: 2.592 eV

# O=C=C/C=C\C1CC1

atom x y z x0 y0 z0 Fx Fy Fz work
O1 -3.726 1.837 -1.410 -3.726 1.837 -1.410 -0.057 0.020 -0.048 0.000
C2 -2.712 1.450 -0.998 -2.712 1.450 -0.998 0.045 -0.014 0.122 0.000
C3 -1.558 1.012 -0.530 -1.558 1.012 -0.530 -0.524 0.208 -0.081 0.000
C4 -0.499 0.540 -1.410 -0.499 0.540 -1.410 -2.567 0.989 -0.096 0.000
C5 0.622 0.127 -0.913 0.694 0.097 -0.988 4.749 -1.958 -3.304 0.324
C6 1.111 0.012 0.434 1.111 0.012 0.434 -0.213 0.179 1.480 0.000
C7 0.317 -0.820 1.409 0.317 -0.820 1.409 0.059 -0.017 0.339 0.000
C8 1.672 -1.281 0.955 1.672 -1.281 0.955 -0.127 -0.044 -0.220 0.000
H9 -1.434 1.039 0.542 -1.434 1.039 0.542 0.002 -0.005 -0.020 0.000
H10 -0.702 0.564 -2.473 -0.702 0.564 -2.473 0.199 -0.073 0.067 0.000
H11 1.415 -0.207 -1.738 1.415 -0.207 -1.738 -1.613 0.685 1.718 0.000
H12 1.560 0.909 0.844 1.560 0.909 0.844 0.021 -0.006 0.042 0.000
H13 -0.543 -1.343 1.018 -0.543 -1.343 1.018 0.011 0.029 -0.020 0.000
H14 0.217 -0.462 2.422 0.217 -0.462 2.422 -0.010 -0.044 0.031 0.000
H15 1.704 -2.111 0.264 1.704 -2.111 0.264 0.006 0.002 0.011 0.000
H16 2.487 -1.238 1.660 2.487 -1.238 1.660 0.016 0.052 -0.020 0.000

Sum of the work: 0.324 eV. Energy above the relaxed shape: 0.345 eV

# NCC[C@@H](Cl)CF

atom x y z x0 y0 z0 Fx Fy Fz work
N1 -0.772 0.790 -1.972 -0.728 0.775 -1.938 1.174 1.046 1.314 0.040
C2 -1.150 -0.286 -0.958 -1.265 -0.252 -1.043 -0.876 -1.009 -4.620 0.230
C3 -0.092 -0.912 0.036 -0.189 -0.755 -0.094 -6.029 6.702 -1.102 0.890
C4 0.531 0.317 0.467 0.509 0.343 0.680 1.329 0.979 8.060 0.856
Cl5 -0.565 1.345 1.862 -0.661 1.285 1.668 0.042 -0.605 -1.714 0.182
C6 1.500 -0.094 1.627 1.546 -0.179 1.649 2.638 2.184 0.084 -0.031
F7 2.566 -0.686 0.961 2.530 -0.844 0.935 0.662 -1.147 -0.657 0.087
H8 -1.292 0.847 -2.870 -1.324 0.875 -2.749 0.310 -0.480 1.495 0.079
H9 -0.768 1.741 -1.504 -0.734 1.676 -1.476 -0.208 -1.646 -1.001 0.036
H10 -1.561 -1.073 -1.632 -1.600 -1.089 -1.654 0.619 -0.045 0.447 -0.017
H11 -2.034 0.065 -0.583 -2.128 0.094 -0.466 -1.904 0.759 2.379 0.240
H12 -0.765 -1.397 0.660 -0.623 -1.467 0.612 0.272 -1.701 1.538 0.042
H13 0.531 -1.108 -0.655 0.584 -1.269 -0.665 4.795 -4.022 -4.296 0.472
H14 1.013 1.142 -0.044 0.970 1.056 -0.001 -0.545 -0.588 -0.932 0.017
H15 1.200 -0.840 2.414 1.097 -0.884 2.349 -0.400 1.157 -0.922 0.025
H16 2.080 0.840 2.040 2.015 0.636 2.196 -1.876 -1.582 -0.073 0.217

Sum of the work: 3.366 eV. Energy above the relaxed shape: 3.674 eV